Calculated positions (Å), molecules relaxed and distorted. Atoms in the order of the SMILES, hydrogens last

CC(=O)c1cccc(Cl)c1

1917 meV higher:
| atom | x (Å) | y (Å) | z (Å) |
| --- | --- | --- | --- |
| C1 | 2.121 | -0.412 | -1.691 |
| C2 | 1.381 | 0.675 | -0.927 |
| O3 | 1.772 | 1.897 | -1.100 |
| C4 | 0.211 | 0.320 | -0.060 |
| C5 | -0.512 | 1.442 | 0.591 |
| C6 | -1.511 | 1.122 | 1.404 |
| C7 | -2.034 | -0.211 | 1.603 |
| C8 | -1.323 | -1.224 | 0.792 |
| Cl9 | -1.922 | -2.758 | 1.049 |
| C10 | -0.317 | -0.979 | 0.048 |
| H11 | 1.316 | -0.979 | -2.396 |
| H12 | 2.921 | -0.012 | -2.326 |
| H13 | 2.423 | -1.139 | -1.030 |
| H14 | -0.131 | 2.389 | 0.448 |
| H15 | -2.016 | 1.915 | 1.993 |
| H16 | -2.810 | -0.359 | 2.165 |
| H17 | 0.241 | -1.833 | -0.491 |

Relaxed:
| atom | x (Å) | y (Å) | z (Å) |
| --- | --- | --- | --- |
| C1 | 2.063 | -0.419 | -1.718 |
| C2 | 1.386 | 0.696 | -0.964 |
| O3 | 1.776 | 1.842 | -1.053 |
| C4 | 0.212 | 0.364 | -0.095 |
| C5 | -0.424 | 1.402 | 0.589 |
| C6 | -1.514 | 1.134 | 1.401 |
| C7 | -1.985 | -0.169 | 1.542 |
| C8 | -1.348 | -1.193 | 0.857 |
| Cl9 | -1.927 | -2.816 | 1.021 |
| C10 | -0.255 | -0.943 | 0.039 |
| H11 | 1.360 | -0.900 | -2.398 |
| H12 | 2.891 | -0.004 | -2.282 |
| H13 | 2.431 | -1.179 | -1.029 |
| H14 | -0.046 | 2.406 | 0.466 |
| H15 | -2.008 | 1.937 | 1.930 |
| H16 | -2.832 | -0.392 | 2.174 |
| H17 | 0.217 | -1.765 | -0.479 |

FCC#Cc1ccc(C(F)(F)F)cc1

Relaxed:
| atom | x (Å) | y (Å) | z (Å) |
| --- | --- | --- | --- |
| F1 | -1.741 | 4.944 | -0.602 |
| C2 | -1.484 | 4.350 | 0.622 |
| C3 | -1.018 | 2.981 | 0.440 |
| C4 | -0.631 | 1.846 | 0.300 |
| C5 | -0.170 | 0.506 | 0.106 |
| C6 | -0.001 | 0.006 | -1.189 |
| C7 | 0.450 | -1.290 | -1.382 |
| C8 | 0.736 | -2.094 | -0.285 |
| C9 | 1.183 | -3.510 | -0.495 |
| F10 | 1.862 | -3.654 | -1.638 |
| F11 | 0.140 | -4.351 | -0.553 |
| F12 | 1.971 | -3.937 | 0.496 |
| C13 | 0.569 | -1.608 | 1.008 |
| C14 | 0.117 | -0.312 | 1.203 |
| H15 | -2.405 | 4.368 | 1.203 |
| H16 | -0.729 | 4.947 | 1.130 |
| H17 | -0.221 | 0.642 | -2.035 |
| H18 | 0.586 | -1.672 | -2.384 |
| H19 | 0.797 | -2.237 | 1.855 |
| H20 | -0.010 | 0.076 | 2.203 |

5418 meV higher:
| atom | x (Å) | y (Å) | z (Å) |
| --- | --- | --- | --- |
| F1 | -1.682 | 4.904 | -0.499 |
| C2 | -1.640 | 4.315 | 0.530 |
| C3 | -0.992 | 3.017 | 0.470 |
| C4 | -0.759 | 1.830 | 0.192 |
| C5 | -0.301 | 0.494 | 0.132 |
| C6 | -0.019 | 0.009 | -1.241 |
| C7 | 0.410 | -1.272 | -1.266 |
| C8 | 0.790 | -2.181 | -0.396 |
| C9 | 1.141 | -3.488 | -0.585 |
| F10 | 1.833 | -3.742 | -1.615 |
| F11 | 0.141 | -4.358 | -0.486 |
| F12 | 1.992 | -4.060 | 0.531 |
| C13 | 0.446 | -1.688 | 1.080 |
| C14 | 0.172 | -0.373 | 1.199 |
| H15 | -2.486 | 4.233 | 1.046 |
| H16 | -0.838 | 4.960 | 1.184 |
| H17 | -0.297 | 0.628 | -2.088 |
| H18 | 0.575 | -1.777 | -2.401 |
| H19 | 0.790 | -2.079 | 1.804 |
| H20 | 0.106 | 0.083 | 2.209 |

FC(F)(F)c1ccc(/C=N/CBr)cc1

6338 meV higher:
| atom | x (Å) | y (Å) | z (Å) |
| --- | --- | --- | --- |
| F1 | 0.427 | -4.089 | 1.456 |
| C2 | -0.276 | -3.098 | 1.892 |
| F3 | 0.559 | -2.899 | 3.114 |
| F4 | -1.464 | -3.292 | 2.433 |
| C5 | -0.135 | -1.937 | 1.223 |
| C6 | 0.834 | -1.005 | 1.121 |
| C7 | 0.904 | 0.132 | 0.253 |
| C8 | -0.179 | 0.289 | -0.527 |
| C9 | -0.155 | 1.482 | -1.196 |
| N10 | 0.945 | 2.595 | -1.210 |
| C11 | 0.575 | 3.455 | -2.100 |
| Br12 | 0.300 | 5.143 | -1.181 |
| C13 | -1.213 | -0.548 | -0.594 |
| C14 | -1.136 | -1.734 | 0.171 |
| H15 | 1.629 | -1.223 | 2.112 |
| H16 | 1.697 | 0.861 | 0.607 |
| H17 | -0.986 | 1.533 | -2.145 |
| H18 | -0.199 | 3.491 | -2.703 |
| H19 | 1.542 | 3.666 | -2.628 |
| H20 | -2.051 | -0.296 | -1.219 |
| H21 | -1.948 | -2.589 | 0.148 |

Relaxed:
| atom | x (Å) | y (Å) | z (Å) |
| --- | --- | --- | --- |
| F1 | 0.419 | -4.181 | 1.360 |
| C2 | -0.134 | -3.156 | 2.023 |
| F3 | 0.559 | -3.003 | 3.155 |
| F4 | -1.372 | -3.535 | 2.358 |
| C5 | -0.141 | -1.905 | 1.193 |
| C6 | 0.897 | -0.982 | 1.313 |
| C7 | 0.905 | 0.149 | 0.515 |
| C8 | -0.123 | 0.362 | -0.407 |
| C9 | -0.140 | 1.558 | -1.258 |
| N10 | 0.773 | 2.444 | -1.194 |
| C11 | 0.625 | 3.563 | -2.076 |
| Br12 | 0.201 | 5.149 | -1.024 |
| C13 | -1.155 | -0.568 | -0.520 |
| C14 | -1.167 | -1.704 | 0.279 |
| H15 | 1.684 | -1.150 | 2.032 |
| H16 | 1.694 | 0.882 | 0.595 |
| H17 | -0.986 | 1.650 | -1.949 |
| H18 | -0.182 | 3.463 | -2.802 |
| H19 | 1.568 | 3.787 | -2.562 |
| H20 | -1.952 | -0.401 | -1.231 |
| H21 | -1.971 | -2.421 | 0.197 |

O=C(O)[SiH2]OCC(F)F

Relaxed:
| atom | x (Å) | y (Å) | z (Å) |
| --- | --- | --- | --- |
| O1 | -1.035 | 1.909 | 0.129 |
| C2 | -1.623 | 0.943 | -0.294 |
| O3 | -2.966 | 0.822 | -0.207 |
| Si4 | -0.791 | -0.532 | -1.183 |
| O5 | 0.824 | -0.325 | -1.136 |
| C6 | 1.722 | -0.650 | -0.102 |
| C7 | 1.369 | 0.059 | 1.182 |
| F8 | 2.313 | -0.221 | 2.112 |
| F9 | 0.184 | -0.439 | 1.643 |
| H10 | -3.294 | 1.619 | 0.235 |
| H11 | -1.224 | -1.786 | -0.549 |
| H12 | -1.181 | -0.468 | -2.596 |
| H13 | 1.726 | -1.724 | 0.098 |
| H14 | 2.717 | -0.341 | -0.411 |
| H15 | 1.257 | 1.136 | 1.081 |

316 meV higher:
| atom | x (Å) | y (Å) | z (Å) |
| --- | --- | --- | --- |
| O1 | -1.032 | 1.887 | 0.114 |
| C2 | -1.599 | 0.911 | -0.275 |
| O3 | -2.996 | 0.865 | -0.173 |
| Si4 | -0.773 | -0.543 | -1.160 |
| O5 | 0.837 | -0.333 | -1.138 |
| C6 | 1.688 | -0.631 | -0.095 |
| C7 | 1.386 | 0.075 | 1.198 |
| F8 | 2.317 | -0.228 | 2.109 |
| F9 | 0.186 | -0.428 | 1.632 |
| H10 | -3.286 | 1.623 | 0.217 |
| H11 | -1.243 | -1.789 | -0.583 |
| H12 | -1.210 | -0.460 | -2.577 |
| H13 | 1.708 | -1.686 | 0.076 |
| H14 | 2.705 | -0.329 | -0.408 |
| H15 | 1.242 | 1.112 | 1.111 |

O=[N+]([O-])/C=C/C1CC1

Relaxed:
| atom | x (Å) | y (Å) | z (Å) |
| --- | --- | --- | --- |
| O1 | 2.708 | 0.919 | 1.749 |
| N2 | 2.406 | -0.203 | 1.369 |
| O3 | 3.126 | -1.191 | 1.457 |
| C4 | 1.102 | -0.425 | 0.765 |
| C5 | 0.244 | 0.581 | 0.624 |
| C6 | -1.076 | 0.471 | -0.016 |
| C7 | -1.155 | 0.502 | -1.530 |
| C8 | -1.496 | -0.750 | -0.779 |
| H9 | 0.960 | -1.453 | 0.481 |
| H10 | 0.551 | 1.552 | 0.990 |
| H11 | -1.860 | 1.016 | 0.490 |
| H12 | -0.216 | 0.523 | -2.061 |
| H13 | -1.955 | 1.071 | -1.976 |
| H14 | -2.534 | -1.036 | -0.715 |
| H15 | -0.805 | -1.576 | -0.847 |

8106 meV higher:
| atom | x (Å) | y (Å) | z (Å) |
| --- | --- | --- | --- |
| O1 | 2.651 | 0.883 | 1.766 |
| N2 | 2.482 | -0.148 | 1.384 |
| O3 | 3.212 | -1.171 | 1.537 |
| C4 | 1.068 | -0.292 | 0.668 |
| C5 | 0.115 | 0.521 | 0.427 |
| C6 | -1.033 | 0.510 | -0.028 |
| C7 | -1.054 | 0.449 | -1.684 |
| C8 | -1.606 | -0.606 | -0.632 |
| H9 | 1.089 | -1.357 | 0.580 |
| H10 | 0.453 | 1.568 | 1.143 |
| H11 | -1.910 | 1.097 | 0.479 |
| H12 | -0.330 | 0.545 | -2.006 |
| H13 | -1.843 | 1.164 | -1.899 |
| H14 | -2.611 | -0.885 | -0.734 |
| H15 | -0.801 | -1.553 | -1.170 |

N#C/C=C/[C@H]1C[C@H]1O

997 meV higher:
| atom | x (Å) | y (Å) | z (Å) |
| --- | --- | --- | --- |
| N1 | 3.651 | 2.225 | -0.182 |
| C2 | 2.530 | 1.969 | -0.080 |
| C3 | 1.122 | 1.702 | 0.159 |
| C4 | 0.637 | 0.484 | -0.113 |
| C5 | -0.713 | 0.219 | 0.026 |
| C6 | -1.475 | -0.834 | -1.019 |
| C7 | -1.102 | -1.261 | 0.400 |
| O8 | -0.171 | -2.220 | 0.503 |
| H9 | 0.550 | 2.536 | 0.500 |
| H10 | 1.339 | -0.243 | -0.534 |
| H11 | -1.431 | 0.856 | 0.401 |
| H12 | -2.357 | -0.609 | -1.316 |
| H13 | -0.724 | -1.220 | -1.727 |
| H14 | -1.968 | -1.373 | 1.108 |
| H15 | 0.292 | -2.155 | 1.364 |

Relaxed:
| atom | x (Å) | y (Å) | z (Å) |
| --- | --- | --- | --- |
| N1 | 3.666 | 2.222 | -0.147 |
| C2 | 2.542 | 1.972 | -0.013 |
| C3 | 1.155 | 1.685 | 0.164 |
| C4 | 0.638 | 0.484 | -0.131 |
| C5 | -0.775 | 0.148 | 0.041 |
| C6 | -1.422 | -0.812 | -0.948 |
| C7 | -1.151 | -1.271 | 0.430 |
| O8 | -0.148 | -2.229 | 0.559 |
| H9 | 0.540 | 2.488 | 0.547 |
| H10 | 1.288 | -0.294 | -0.512 |
| H11 | -1.401 | 0.934 | 0.439 |
| H12 | -2.439 | -0.616 | -1.247 |
| H13 | -0.773 | -1.213 | -1.712 |
| H14 | -1.986 | -1.377 | 1.111 |
| H15 | 0.268 | -2.122 | 1.418 |

O[C@H]1O[C@H]1c1ccc(C(F)(F)F)cc1

1852 meV higher:
| atom | x (Å) | y (Å) | z (Å) |
| --- | --- | --- | --- |
| O1 | -1.494 | 2.928 | -0.170 |
| C2 | -2.585 | 2.036 | -0.517 |
| O3 | -2.394 | 1.347 | -1.840 |
| C4 | -2.263 | 0.561 | -0.579 |
| C5 | -0.958 | 0.010 | -0.242 |
| C6 | 0.163 | 0.300 | -1.080 |
| C7 | 1.373 | -0.219 | -0.727 |
| C8 | 1.585 | -0.940 | 0.366 |
| C9 | 3.020 | -1.504 | 0.776 |
| F10 | 3.144 | -1.365 | 2.092 |
| F11 | 3.909 | -0.893 | 0.164 |
| F12 | 3.005 | -2.859 | 0.552 |
| C13 | 0.461 | -1.282 | 1.217 |
| C14 | -0.729 | -0.818 | 0.773 |
| H15 | -0.691 | 2.542 | -0.296 |
| H16 | -3.553 | 2.392 | -0.310 |
| H17 | -3.198 | -0.133 | -0.416 |
| H18 | -0.001 | 0.936 | -2.006 |
| H19 | 2.247 | 0.067 | -1.428 |
| H20 | 0.549 | -1.964 | 2.031 |
| H21 | -1.660 | -1.064 | 1.502 |

Relaxed:
| atom | x (Å) | y (Å) | z (Å) |
| --- | --- | --- | --- |
| O1 | -1.584 | 2.907 | -0.213 |
| C2 | -2.538 | 1.989 | -0.548 |
| O3 | -2.423 | 1.314 | -1.786 |
| C4 | -2.293 | 0.541 | -0.578 |
| C5 | -0.945 | 0.002 | -0.271 |
| C6 | 0.154 | 0.302 | -1.070 |
| C7 | 1.418 | -0.178 | -0.736 |
| C8 | 1.578 | -0.960 | 0.398 |
| C9 | 2.923 | -1.510 | 0.769 |
| F10 | 3.173 | -1.357 | 2.076 |
| F11 | 3.914 | -0.914 | 0.101 |
| F12 | 3.007 | -2.823 | 0.512 |
| C13 | 0.482 | -1.275 | 1.199 |
| C14 | -0.774 | -0.797 | 0.863 |
| H15 | -0.717 | 2.488 | -0.247 |
| H16 | -3.522 | 2.378 | -0.330 |
| H17 | -3.121 | -0.131 | -0.382 |
| H18 | 0.011 | 0.897 | -1.961 |
| H19 | 2.269 | 0.056 | -1.357 |
| H20 | 0.615 | -1.887 | 2.079 |
| H21 | -1.626 | -1.040 | 1.483 |

OB(O)CO[SiH2]c1cccs1

1700 meV higher:
| atom | x (Å) | y (Å) | z (Å) |
| --- | --- | --- | --- |
| O1 | 1.295 | -3.729 | 1.087 |
| B2 | 1.634 | -2.586 | 0.425 |
| O3 | 2.495 | -2.663 | -0.735 |
| C4 | 1.106 | -1.175 | 0.843 |
| O5 | 1.598 | -0.198 | -0.077 |
| Si6 | 1.130 | 1.407 | 0.114 |
| C7 | -0.659 | 1.589 | -0.132 |
| C8 | -1.470 | 1.389 | -1.278 |
| C9 | -2.790 | 1.584 | -1.124 |
| C10 | -3.075 | 1.875 | 0.268 |
| S11 | -1.624 | 1.979 | 1.316 |
| H12 | 1.712 | -4.390 | 0.755 |
| H13 | 2.624 | -1.774 | -0.966 |
| H14 | 1.359 | -0.935 | 1.774 |
| H15 | -0.055 | -1.167 | 0.704 |
| H16 | 1.805 | 2.061 | -1.013 |
| H17 | 1.387 | 1.904 | 1.389 |
| H18 | -0.961 | 1.147 | -2.267 |
| H19 | -3.559 | 1.556 | -1.897 |
| H20 | -4.095 | 2.160 | 0.637 |

Relaxed:
| atom | x (Å) | y (Å) | z (Å) |
| --- | --- | --- | --- |
| O1 | 1.325 | -3.687 | 1.109 |
| B2 | 1.665 | -2.585 | 0.393 |
| O3 | 2.501 | -2.675 | -0.671 |
| C4 | 1.070 | -1.182 | 0.811 |
| O5 | 1.610 | -0.182 | -0.073 |
| Si6 | 1.152 | 1.386 | 0.076 |
| C7 | -0.673 | 1.584 | -0.129 |
| C8 | -1.433 | 1.411 | -1.265 |
| C9 | -2.821 | 1.609 | -1.058 |
| C10 | -3.106 | 1.931 | 0.242 |
| S11 | -1.694 | 1.989 | 1.194 |
| H12 | 1.739 | -4.481 | 0.764 |
| H13 | 2.631 | -1.796 | -1.043 |
| H14 | 1.322 | -0.941 | 1.849 |
| H15 | -0.023 | -1.190 | 0.745 |
| H16 | 1.879 | 2.096 | -0.986 |
| H17 | 1.497 | 1.901 | 1.417 |
| H18 | -1.003 | 1.153 | -2.223 |
| H19 | -3.569 | 1.523 | -1.829 |
| H20 | -4.069 | 2.140 | 0.677 |